## Geometry, calculated (isolated molecules, Å, at the energy minimum)

31
C14H15ClO
C -1.7472 4.8807 1.1765
H -0.2321 4.7363 -0.8467
C 0.4316 -1.2600 -0.2724
C -1.4475 3.4093 1.1706
O 0.5246 1.0510 -0.9634
H -0.8341 5.4662 1.2854
H 1.4482 -0.4303 -1.9407
H 0.5915 3.2640 -1.6053
H 0.1688 1.1201 1.0603
C 0.7854 -3.5438 0.5968
H -0.1548 -1.0542 0.6118
Cl 1.9813 -7.0054 -0.9823
H -2.6055 3.0168 2.8876
C 1.5336 -5.3436 -0.7918
H -2.4120 5.1266 2.0010
C -0.3125 1.4063 0.1197
C 1.5515 -4.4965 -1.8926
H 0.4893 -3.1784 1.5712
H 1.1289 -5.5486 1.3009
C 1.1817 -3.1686 -1.7367
C -0.5763 2.8850 0.1046
H -1.7774 1.5483 2.1534
C 0.8183 -0.2617 -1.0788
C -1.9670 2.6110 2.1158
H -1.2547 0.8540 0.0448
C -0.0426 3.6742 -0.8359
H -2.2245 5.1884 0.2462
H 1.8359 -4.8808 -2.8608
H 1.1649 -2.5277 -2.6071
C 1.1458 -4.8772 0.4554
C 0.8066 -2.6614 -0.4872

Structure: C=C(C)C(=C)CO/C=C/c1ccc(Cl)cc1